# Bond dissociation enthalpies (calculated, isolated molecules, 298.15 K, from a machine-learned potential, ±2 kJ/mol)

## CC(=O)Nc1c[nH]c(-c2ccccc2)n1

bond	radicals formed	bond dissociation enthalpy (kJ/mol)
C-N	acetyl radical, C[C]=O + [NH]c1c[nH]c(-c2ccccc2)n1	346
N-H	CC(=O)NC1=C[N]C(c2ccccc2)=N1 + hydrogen atom, [H]	350
C-C	methyl radical, [CH3] + O=[C]Nc1c[nH]c(-c2ccccc2)n1	374
N-H	CC(=O)[N]c1c[nH]c(-c2ccccc2)n1 + hydrogen atom, [H]	400
C-H	[CH2]C(=O)Nc1c[nH]c(-c2ccccc2)n1 + hydrogen atom, [H]	408
C-H	CC(=O)Nc1c[nH]c(-c2[c]cccc2)n1 + hydrogen atom, [H]	466
C-H	CC(=O)Nc1c[nH]c(-c2c[c]ccc2)n1 + hydrogen atom, [H]	471
C-H	CC(=O)Nc1c[nH]c(-c2cc[c]cc2)n1 + hydrogen atom, [H]	473
C-H	CC(=O)Nc1[c][nH]c(-c2ccccc2)n1 + hydrogen atom, [H]	494
C-N	CC([NH])=O + [c]1c[nH]c(-c2ccccc2)n1	496
C-C	CC(=O)Nc1c[nH][c]n1 + phenyl radical, [c]1ccccc1	526

## C#CCC(O)=CN(C)C

bond	radicals formed	bond dissociation enthalpy (kJ/mol)
C-N	C#CCC(O)=C[N]C + methyl radical, [CH3]	249
O-H	C#CCC([O])=CN(C)C + hydrogen atom, [H]	299
C-H	C#C[CH]C(O)=CN(C)C + hydrogen atom, [H]	335
C-H	C#CCC(O)=CN([CH2])C + hydrogen atom, [H]	394
C-C	C#C[CH2] + CN(C)C=[C]O	395
C-N	[CH]=C(O)CC#C + C[N]C	404
C-H	C#CCC(O)=[C]N(C)C + hydrogen atom, [H]	449
C-O	C#CC[C]=CN(C)C + hydroxyl radical, [OH]	464
C-C	[C]#C + [CH2]C(O)=CN(C)C	469
C-H	[C]#CCC(O)=CN(C)C + hydrogen atom, [H]	559

## CC(=O)NCNC(=O)OCBr

bond	radicals formed	bond dissociation enthalpy (kJ/mol)
C-Br	[CH2]OC(=O)NCNC(C)=O + bromine atom, [Br]	288
C-O	CC(=O)NCNC([O])=O + [CH2]Br	369
C-C	methyl radical, [CH3] + O=[C]NCNC(=O)OCBr	377
C-N	CC([NH])=O + [CH2]NC(=O)OCBr	394
C-N	[CH2]NC(C)=O + [NH]C(=O)OCBr	402
C-O	CC(=O)NCN[C]=O + [O]CBr	408
C-H	CC(=O)N[CH]NC(=O)OCBr + hydrogen atom, [H]	408
C-H	[CH2]C(=O)NCNC(=O)OCBr + hydrogen atom, [H]	412
C-N	acetyl radical, C[C]=O + [NH]CNC(=O)OCBr	418
C-H	CC(=O)NCNC(=O)O[CH]Br + hydrogen atom, [H]	424
C-N	CC(=O)NC[NH] + O=[C]OCBr	444
N-H	CC(=O)[N]CNC(=O)OCBr + hydrogen atom, [H]	461
N-H	CC(=O)NC[N]C(=O)OCBr + hydrogen atom, [H]	468

## FC(F)(F)OC=CCCl

bond	radicals formed	bond dissociation enthalpy (kJ/mol)
C-Cl	[CH2]C=COC(F)(F)F + chlorine atom, [Cl]	285
C-O	F[C](F)F + [O]C=CCCl	328
C-H	FC(F)(F)OC=C[CH]Cl + hydrogen atom, [H]	351
C-C	[CH]=COC(F)(F)F + [CH2]Cl	426
C-O	[O]C(F)(F)F + [CH]=CCCl	458
C-H	FC(F)(F)OC=[C]CCl + hydrogen atom, [H]	470
C-H	FC(F)(F)O[C]=CCCl + hydrogen atom, [H]	473
C-F	fluorine atom, [F] + F[C](F)OC=CCCl	535

## CSCC(=O)C=CCC(N)=O

bond	radicals formed	bond dissociation enthalpy (kJ/mol)
C-S	C[S] + [CH2]C(=O)C=CCC(N)=O	281
C-C	[CH2]C=CC(=O)CSC + N[C]=O	296
C-S	methyl radical, [CH3] + NC(=O)CC=CC(=O)C[S]	316
C-C	[CH2]SC + NC(=O)CC=C[C]=O	327
C-H	CSCC(=O)C=C[CH]C(N)=O + hydrogen atom, [H]	347
C-H	CS[CH]C(=O)C=CCC(N)=O + hydrogen atom, [H]	351
C-H	[CH2]SCC(=O)C=CCC(N)=O + hydrogen atom, [H]	396
C-C	CSC[C]=O + [CH]=CCC(N)=O	415
C-C	[CH]=CC(=O)CSC + [CH2]C(N)=O	417
C-N	CSCC(=O)C=CC[C]=O + amino radical, [NH2]	422
C-H	CSCC(=O)C=[C]CC(N)=O + hydrogen atom, [H]	449
C-H	CSCC(=O)[C]=CCC(N)=O + hydrogen atom, [H]	454
N-H	CSCC(=O)C=CCC([NH])=O + hydrogen atom, [H]	479

## C=CC1CC(C(C)C)OC1=O

bond	radicals formed	bond dissociation enthalpy (kJ/mol)
C-H	C=C[C]1CC(C(C)C)OC1=O + hydrogen atom, [H]	334
C-C	C=CC1C[CH]OC1=O + isopropyl radical, C[CH]C	371
C-C	C=CC1CC([CH]C)OC1=O + methyl radical, [CH3]	375
C-C	vinyl radical, [CH]=C + CC(C)C1C[CH]C(=O)O1	399
C-H	C=CC1C[C](C(C)C)OC1=O + hydrogen atom, [H]	404
C-H	C=CC1CC([C](C)C)OC1=O + hydrogen atom, [H]	410
C-H	C=CC1[CH]C(C(C)C)OC1=O + hydrogen atom, [H]	418
C-H	[CH2]C(C)C1CC(C=C)C(=O)O1 + hydrogen atom, [H]	427
C-H	C=[C]C1CC(C(C)C)OC1=O + hydrogen atom, [H]	455
C-H	[CH]=CC1CC(C(C)C)OC1=O + hydrogen atom, [H]	464

## c1ccc2onnc2c1

bond	radicals formed	bond dissociation enthalpy (kJ/mol)
C-H	[c]1ccc2nnoc2c1 + hydrogen atom, [H]	473
C-H	[c]1ccc2onnc2c1 + hydrogen atom, [H]	477
C-H	[c]1cccc2onnc12 + hydrogen atom, [H]	483
C-H	[c]1cccc2nnoc12 + hydrogen atom, [H]	484